Computed vibrations (isolated molecules, harmonic)

Nc1cccc(CSCC=O)c1, C9H11NOS:

Harmonic vibrations (cm^-1): 37, 58, 86, 99, 141, 217, 225, 276, 294, 299, 328, 424, 454, 494, 525, 537, 602, 638, 694, 708, 733, 765, 800, 853, 888, 893, 908, 963, 982, 1000, 1014, 1053, 1090, 1134, 1173, 1186, 1199, 1205, 1232, 1276, 1326, 1348, 1356, 1415, 1454, 1469, 1501, 1536, 1643, 1654, 1669, 1762, 2953, 3062, 3069, 3119, 3141, 3166, 3173, 3182, 3200, 3568, 3671
Zero-point energy: 115.7 kcal/mol
Entropy at 298.15 K (vibrations below 60 cm^-1 counted as 60): 454.3 J/(mol K)
Rotational constants (GHz): 1.265, 0.573, 0.434

CC(C)[C@@H]1C[C@H]1/C=C\Br, C8H13Br:

Harmonic vibrations (cm^-1): 24, 66, 99, 143, 172, 232, 253, 296, 308, 348, 429, 464, 503, 548, 673, 709, 792, 864, 907, 916, 931, 938, 948, 983, 1013, 1050, 1069, 1114, 1141, 1160, 1196, 1222, 1234, 1258, 1290, 1324, 1352, 1383, 1404, 1421, 1445, 1493, 1498, 1499, 1511, 1519, 1675, 3013, 3026, 3029, 3099, 3104, 3112, 3114, 3131, 3137, 3139, 3180, 3228, 3236
Zero-point energy: 119.2 kcal/mol
Entropy at 298.15 K (vibrations below 60 cm^-1 counted as 60): 430.6 J/(mol K)
Rotational constants (GHz): 2.298, 0.447, 0.402